Conformers, calculated (isolated molecules, atoms numbered as in the SMILES, hydrogens last, ±0.4 kJ/mol):

**CO[C@@H]1CC[C@@H]2CSC[C@H]2C1**

{"conformer": "1", "shape": "C1-O2-C3-C4 -169°; O2 on C3 axial; C7 on C6 equatorial; C9 on C10 equatorial", "energy_above_the_lowest_kj_per_mol": 0.0}
{"conformer": "2", "shape": "C1-O2-C3-C4 -71°; O2 on C3 axial; C7 on C6 equatorial; C9 on C10 equatorial", "energy_above_the_lowest_kj_per_mol": 0.0}
{"conformer": "3", "shape": "C1-O2-C3-C4 73°; O2 on C3 axial; C7 on C6 equatorial; C9 on C10 equatorial", "energy_above_the_lowest_kj_per_mol": 26.4}
{"conformer": "4", "shape": "C1-O2-C3-C4 -171°", "energy_above_the_lowest_kj_per_mol": 26.8}
{"conformer": "5", "shape": "C1-O2-C3-C4 -79°", "energy_above_the_lowest_kj_per_mol": 26.8}

**CO[C@@H]1CC[C@H]2CSC[C@H]2C1**

{"conformer": "1", "shape": "C1-O2-C3-C4 -73°; O2 on C3 axial; C7 on C6 axial; C9 on C10 equatorial", "energy_above_the_lowest_kj_per_mol": 0.0}
{"conformer": "2", "shape": "C1-O2-C3-C4 -170°; O2 on C3 axial; C7 on C6 axial; C9 on C10 equatorial", "energy_above_the_lowest_kj_per_mol": 0.1}
{"conformer": "3", "shape": "C1-O2-C3-C4 -75°; O2 on C3 equatorial; C7 on C6 equatorial; C9 on C10 axial", "energy_above_the_lowest_kj_per_mol": 1.7}
{"conformer": "4", "shape": "C1-O2-C3-C4 56°; O2 on C3 equatorial; C7 on C6 equatorial; C9 on C10 axial", "energy_above_the_lowest_kj_per_mol": 11.5}
{"conformer": "5", "shape": "C1-O2-C3-C4 -159°", "energy_above_the_lowest_kj_per_mol": 23.1}

**O=S(=O)(N[C@@H]1CCCNC1)[C@@H]1CCc2[nH]cnc2C1**

{"conformer": "1", "shape": "O1-S2-N4-C5 12°; S2-N4-C5-C6 -84°; O1-S2-C11-C12 65°; N4 on C5 equatorial", "energy_above_the_lowest_kj_per_mol": 0.0}
{"conformer": "2", "shape": "O1-S2-N4-C5 -154°; S2-N4-C5-C6 -153°; O1-S2-C11-C12 70°; N4 on C5 equatorial", "energy_above_the_lowest_kj_per_mol": 0.4}
{"conformer": "3", "shape": "O1-S2-N4-C5 -50°; S2-N4-C5-C6 -150°; O1-S2-C11-C12 -71°; N4 on C5 equatorial", "energy_above_the_lowest_kj_per_mol": 1.0}
{"conformer": "4", "shape": "O1-S2-N4-C5 -138°; S2-N4-C5-C6 -158°; O1-S2-C11-C12 -175°; N4 on C5 equatorial", "energy_above_the_lowest_kj_per_mol": 2.8}
{"conformer": "5", "shape": "O1-S2-N4-C5 142°; S2-N4-C5-C6 -166°; O1-S2-C11-C12 48°; N4 on C5 equatorial", "energy_above_the_lowest_kj_per_mol": 5.0}

**COc1[nH]ncc1C(N)=O**

{"conformer": "1", "shape": "C1-O2-C3-N4 -151°; C6-C7-C8-N9 24°; C7-C8-N9-H16 22°", "energy_above_the_lowest_kj_per_mol": 0.0}
{"conformer": "2", "shape": "C1-O2-C3-N4 0°; C6-C7-C8-N9 180°; C7-C8-N9-H16 2°", "energy_above_the_lowest_kj_per_mol": 0.7}
{"conformer": "3", "shape": "C1-O2-C3-N4 -97°; C6-C7-C8-N9 -172°; C7-C8-N9-H16 169°", "energy_above_the_lowest_kj_per_mol": 1.7}
{"conformer": "4", "shape": "C1-O2-C3-N4 2°; C6-C7-C8-N9 9°; C7-C8-N9-H16 170°", "energy_above_the_lowest_kj_per_mol": 13.9}

**Clc1ccc(COCOCc2ccncc2)cc1**

{"conformer": "1", "shape": "C4-C5-C6-O7 60°; C5-C6-O7-C8 95°; C6-O7-C8-O9 -60°; O7-C8-O9-C10 -67°; C8-O9-C10-C11 163°", "energy_above_the_lowest_kj_per_mol": 0.0}
{"conformer": "2", "shape": "C4-C5-C6-O7 135°; C5-C6-O7-C8 -85°; C6-O7-C8-O9 69°; O7-C8-O9-C10 70°; C8-O9-C10-C11 -164°", "energy_above_the_lowest_kj_per_mol": 2.9}
{"conformer": "3", "shape": "C4-C5-C6-O7 -43°; C5-C6-O7-C8 -169°; C6-O7-C8-O9 69°; O7-C8-O9-C10 60°; C8-O9-C10-C11 -94°", "energy_above_the_lowest_kj_per_mol": 3.7}
{"conformer": "4", "shape": "C4-C5-C6-O7 121°; C5-C6-O7-C8 -62°; C6-O7-C8-O9 -62°; O7-C8-O9-C10 -65°; C8-O9-C10-C11 -174°", "energy_above_the_lowest_kj_per_mol": 6.9}
{"conformer": "5", "shape": "C4-C5-C6-O7 57°; C5-C6-O7-C8 70°; C6-O7-C8-O9 67°; O7-C8-O9-C10 62°; C8-O9-C10-C11 -94°", "energy_above_the_lowest_kj_per_mol": 8.2}

**C=C/C=C(/CC=C)C(=O)CC(C)=O**

{"conformer": "1", "shape": "C1-C2-C3-C4 180°; C3-C4-C5-C6 -114°; C4-C5-C6-C7 -127°; C3-C4-C8-O9 27°; C4-C8-C10-C11 71°", "energy_above_the_lowest_kj_per_mol": 0.0}
{"conformer": "2", "shape": "C1-C2-C3-C4 -179°; C3-C4-C5-C6 102°; C4-C5-C6-C7 124°; C3-C4-C8-O9 -46°; C4-C8-C10-C11 98°", "energy_above_the_lowest_kj_per_mol": 0.9}
{"conformer": "3", "shape": "C1-C2-C3-C4 179°; C3-C4-C5-C6 119°; C4-C5-C6-C7 -115°; C3-C4-C8-O9 150°; C4-C8-C10-C11 118°", "energy_above_the_lowest_kj_per_mol": 3.0}
{"conformer": "4", "shape": "C1-C2-C3-C4 178°; C3-C4-C5-C6 21°; C4-C5-C6-C7 -117°; C3-C4-C8-O9 152°; C4-C8-C10-C11 116°", "energy_above_the_lowest_kj_per_mol": 3.7}
{"conformer": "5", "shape": "C1-C2-C3-C4 178°; C3-C4-C5-C6 -115°; C4-C5-C6-C7 121°; C3-C4-C8-O9 34°; C4-C8-C10-C11 64°", "energy_above_the_lowest_kj_per_mol": 5.1}